Computed conformers of C=C/C=C(/C(=O)C1CC1)c1ccc(N)cc1 (gas phase, atoms numbered as in the SMILES, hydrogens last, machine-learned potential, ±0.4 kJ/mol)

{"conformer": "1", "shape": "C1-C2-C3-C4 177°; C3-C4-C5-O6 -21°; C4-C5-C7-C8 143°; C3-C4-C10-C11 -55°; C12-C13-N14-H28 157°", "delta_e_kj_per_mol": 0.00}
{"conformer": "2", "shape": "C1-C2-C3-C4 177°; C3-C4-C5-O6 -16°; C4-C5-C7-C8 143°; C3-C4-C10-C11 123°; C12-C13-N14-H28 157°", "delta_e_kj_per_mol": 0.20}
{"conformer": "3", "shape": "C1-C2-C3-C4 179°; C3-C4-C5-O6 -154°; C4-C5-C7-C8 -138°; C3-C4-C10-C11 -56°; C12-C13-N14-H28 -156°", "delta_e_kj_per_mol": 4.43}
{"conformer": "4", "shape": "C1-C2-C3-C4 -178°; C3-C4-C5-O6 160°; C4-C5-C7-C8 -151°; C3-C4-C10-C11 -122°; C12-C13-N14-H28 -27°", "delta_e_kj_per_mol": 4.58}